**Enthalpies of homolysis, computed (isolated molecules, 298.15 K, from a machine-learned potential, ±2 kJ/mol)**

CCc1ccc2ccc(NC(C)=O)nc2c1:

bond: radicals formed | enthalpy of homolysis (kJ/mol)
C-H: CCc1[c]c2nc(NC(C)=O)ccc2cc1 + [H] (hydrogen atom) | 480
C-H: CCc1ccc2c[c]c(NC(C)=O)nc2c1 + [H] (hydrogen atom) | 477
C-H: CCc1[c]cc2ccc(NC(C)=O)nc2c1 + [H] (hydrogen atom) | 472
C-H: CCc1c[c]c2ccc(NC(C)=O)nc2c1 + [H] (hydrogen atom) | 472
C-H: CCc1ccc2[c]cc(NC(C)=O)nc2c1 + [H] (hydrogen atom) | 472
C-N: CCc1ccc2cc[c]nc2c1 + CC([NH])=O | 461
N-H: CCc1ccc2ccc([N]C(C)=O)nc2c1 + [H] (hydrogen atom) | 436
C-C: [CH2]C (ethyl radical) + CC(=O)Nc1ccc2cc[c]cc2n1 | 429
C-H: [CH2]Cc1ccc2ccc(NC(C)=O)nc2c1 + [H] (hydrogen atom) | 425
C-H: [CH2]C(=O)Nc1ccc2ccc(CC)cc2n1 + [H] (hydrogen atom) | 410
C-C: CCc1ccc2ccc(N[C]=O)nc2c1 + [CH3] (methyl radical) | 370
C-N: CCc1ccc2ccc([NH])nc2c1 + C[C]=O (acetyl radical) | 364
C-H: C[CH]c1ccc2ccc(NC(C)=O)nc2c1 + [H] (hydrogen atom) | 362
C-C: [CH3] (methyl radical) + [CH2]c1ccc2ccc(NC(C)=O)nc2c1 | 322

CCc1ccc2ccc(O)nc2c1:

C-O: CCc1ccc2cc[c]nc2c1 + [OH] (hydroxyl radical) | 481
C-H: CCc1ccc2c[c]c(O)nc2c1 + [H] (hydrogen atom) | 480
C-H: CCc1[c]c2nc(O)ccc2cc1 + [H] (hydrogen atom) | 480
C-H: CCc1[c]cc2ccc(O)nc2c1 + [H] (hydrogen atom) | 473
C-H: CCc1ccc2[c]cc(O)nc2c1 + [H] (hydrogen atom) | 472
C-H: CCc1c[c]c2ccc(O)nc2c1 + [H] (hydrogen atom) | 472
C-C: [CH2]C (ethyl radical) + Oc1ccc2cc[c]cc2n1 | 429
C-H: [CH2]Cc1ccc2ccc(O)nc2c1 + [H] (hydrogen atom) | 425
O-H: CCc1ccc2ccc([O])nc2c1 + [H] (hydrogen atom) | 406
C-H: C[CH]c1ccc2ccc(O)nc2c1 + [H] (hydrogen atom) | 362
C-C: [CH3] (methyl radical) + [CH2]c1ccc2ccc(O)nc2c1 | 322

CCc1ccc2ccc(OC(C)=O)nc2c1:

C-H: CCc1[c]c2nc(OC(C)=O)ccc2cc1 + [H] (hydrogen atom) | 481
C-H: CCc1ccc2c[c]c(OC(C)=O)nc2c1 + [H] (hydrogen atom) | 478
C-H: CCc1ccc2[c]cc(OC(C)=O)nc2c1 + [H] (hydrogen atom) | 473
C-H: CCc1[c]cc2ccc(OC(C)=O)nc2c1 + [H] (hydrogen atom) | 472
C-H: CCc1c[c]c2ccc(OC(C)=O)nc2c1 + [H] (hydrogen atom) | 472
C-C: [CH2]C (ethyl radical) + CC(=O)Oc1ccc2cc[c]cc2n1 | 430
C-H: [CH2]Cc1ccc2ccc(OC(C)=O)nc2c1 + [H] (hydrogen atom) | 425
C-H: [CH2]C(=O)Oc1ccc2ccc(CC)cc2n1 + [H] (hydrogen atom) | 412
C-O: CCc1ccc2cc[c]nc2c1 + CC([O])=O | 409
C-C: CCc1ccc2ccc(O[C]=O)nc2c1 + [CH3] (methyl radical) | 384
C-H: C[CH]c1ccc2ccc(OC(C)=O)nc2c1 + [H] (hydrogen atom) | 362
C-O: CCc1ccc2ccc([O])nc2c1 + C[C]=O (acetyl radical) | 334
C-C: [CH3] (methyl radical) + [CH2]c1ccc2ccc(OC(C)=O)nc2c1 | 323

CCc1ccc2ccc(OC)nc2c1:

C-H: CCc1[c]c2nc(OC)ccc2cc1 + [H] (hydrogen atom) | 480
C-H: CCc1ccc2c[c]c(OC)nc2c1 + [H] (hydrogen atom) | 479
C-H: CCc1[c]cc2ccc(OC)nc2c1 + [H] (hydrogen atom) | 473
C-H: CCc1ccc2[c]cc(OC)nc2c1 + [H] (hydrogen atom) | 472
C-H: CCc1c[c]c2ccc(OC)nc2c1 + [H] (hydrogen atom) | 471
C-O: CCc1ccc2cc[c]nc2c1 + C[O] (methoxy radical) | 439
C-C: [CH2]C (ethyl radical) + COc1ccc2cc[c]cc2n1 | 429
C-H: [CH2]Cc1ccc2ccc(OC)nc2c1 + [H] (hydrogen atom) | 425
C-H: [CH2]Oc1ccc2ccc(CC)cc2n1 + [H] (hydrogen atom) | 412
C-H: C[CH]c1ccc2ccc(OC)nc2c1 + [H] (hydrogen atom) | 364
C-C: [CH3] (methyl radical) + [CH2]c1ccc2ccc(OC)nc2c1 | 322
C-O: CCc1ccc2ccc([O])nc2c1 + [CH3] (methyl radical) | 310

CCc1ccc2ccc(S(C)(=O)=O)cc2n1:

C-H: CCc1ccc2ccc(S(C)(=O)=O)[c]c2n1 + [H] (hydrogen atom) | 487
C-H: CCc1ccc2c[c]c(S(C)(=O)=O)cc2n1 + [H] (hydrogen atom) | 480
C-H: CCc1ccc2[c]cc(S(C)(=O)=O)cc2n1 + [H] (hydrogen atom) | 473
C-H: CCc1[c]cc2ccc(S(C)(=O)=O)cc2n1 + [H] (hydrogen atom) | 472
C-H: CCc1c[c]c2ccc(S(C)(=O)=O)cc2n1 + [H] (hydrogen atom) | 471
C-H: [CH2]S(=O)(=O)c1ccc2ccc(CC)nc2c1 + [H] (hydrogen atom) | 436
C-H: [CH2]Cc1ccc2ccc(S(C)(=O)=O)cc2n1 + [H] (hydrogen atom) | 426
C-C: [CH2]C (ethyl radical) + CS(=O)(=O)c1ccc2cc[c]nc2c1 | 413
C-H: C[CH]c1ccc2ccc(S(C)(=O)=O)cc2n1 + [H] (hydrogen atom) | 363
C-S: CCc1ccc2cc[c]cc2n1 + C[S](=O)=O | 346
C-C: [CH3] (methyl radical) + [CH2]c1ccc2ccc(S(C)(=O)=O)cc2n1 | 329
C-S: CCc1ccc2ccc([S](=O)=O)cc2n1 + [CH3] (methyl radical) | 300

CCc1ccc2ccc([N+](=O)[O-])nc2c1:

C-H: CCc1[c]c2nc([N+](=O)[O-])ccc2cc1 + [H] (hydrogen atom) | 483
C-H: CCc1ccc2c[c]c([N+](=O)[O-])nc2c1 + [H] (hydrogen atom) | 483
C-H: CCc1ccc2[c]cc([N+](=O)[O-])nc2c1 + [H] (hydrogen atom) | 474
C-H: CCc1c[c]c2ccc([N+](=O)[O-])nc2c1 + [H] (hydrogen atom) | 473
C-H: CCc1[c]cc2ccc([N+](=O)[O-])nc2c1 + [H] (hydrogen atom) | 473
C-C: [CH2]C (ethyl radical) + O=[N+]([O-])c1ccc2cc[c]cc2n1 | 433
C-H: [CH2]Cc1ccc2ccc([N+](=O)[O-])nc2c1 + [H] (hydrogen atom) | 426
C-H: C[CH]c1ccc2ccc([N+](=O)[O-])nc2c1 + [H] (hydrogen atom) | 361
C-C: [CH3] (methyl radical) + [CH2]c1ccc2ccc([N+](=O)[O-])nc2c1 | 323
C-N: CCc1ccc2cc[c]nc2c1 + O=[N+][O-] | 275

CCc1ccc2ccccc2n1:

C-H: CCc1ccc2ccc[c]c2n1 + [H] (hydrogen atom) | 480
C-H: CCc1ccc2c[c]ccc2n1 + [H] (hydrogen atom) | 473
C-H: CCc1ccc2[c]cccc2n1 + [H] (hydrogen atom) | 472
C-H: CCc1[c]cc2ccccc2n1 + [H] (hydrogen atom) | 472
C-H: CCc1ccc2cc[c]cc2n1 + [H] (hydrogen atom) | 471
C-H: CCc1c[c]c2ccccc2n1 + [H] (hydrogen atom) | 469
C-H: [CH2]Cc1ccc2ccccc2n1 + [H] (hydrogen atom) | 426
C-C: [CH2]C (ethyl radical) + [c]1ccc2ccccc2n1 | 410
C-H: C[CH]c1ccc2ccccc2n1 + [H] (hydrogen atom) | 363
C-C: [CH3] (methyl radical) + [CH2]c1ccc2ccccc2n1 | 329

CN(C)c1ccc2ccc(Br)cc2n1:

C-H: CN(C)c1ccc2ccc(Br)[c]c2n1 + [H] (hydrogen atom) | 484
C-H: CN(C)c1ccc2c[c]c(Br)cc2n1 + [H] (hydrogen atom) | 479
C-H: CN(C)c1ccc2[c]cc(Br)cc2n1 + [H] (hydrogen atom) | 471
C-H: CN(C)c1c[c]c2ccc(Br)cc2n1 + [H] (hydrogen atom) | 470
C-H: CN(C)c1[c]cc2ccc(Br)cc2n1 + [H] (hydrogen atom) | 463
C-N: C[N]C + Brc1ccc2cc[c]nc2c1 | 405
C-H: [CH2]N(C)c1ccc2ccc(Br)cc2n1 + [H] (hydrogen atom) | 378
C-Br: CN(C)c1ccc2cc[c]cc2n1 + [Br] (bromine atom) | 344
C-N: [CH3] (methyl radical) + C[N]c1ccc2ccc(Br)cc2n1 | 315